Effects of one substituent, calculated (gas phase, 298.15 K, ±2 kJ/mol)

Bond dissociation enthalpy:

substituent,molecule,product,bond dissociation enthalpy (kJ/mol)
dimethylamino,CN(C)COC(=O)NCC=O,CN(C)CO[C]=O + [NH]CC=O,418
amino,NCOC(=O)NCC=O,NCO[C]=O + [NH]CC=O,423
methylthio,CSCOC(=O)NCC=O,CSCO[C]=O + [NH]CC=O,424
methoxy,COCOC(=O)NCC=O,COCO[C]=O + [NH]CC=O,424
ethyl,CCCOC(=O)NCC=O,CCCO[C]=O + [NH]CC=O,426
tert-butyl,CC(C)(C)COC(=O)NCC=O,CC(C)(C)CO[C]=O + [NH]CC=O,426
aminomethyl,NCCOC(=O)NCC=O,NCCO[C]=O + [NH]CC=O,426
methyl,CCOC(=O)NCC=O,CCO[C]=O + [NH]CC=O,426
isopropyl,CC(C)COC(=O)NCC=O,CC(C)CO[C]=O + [NH]CC=O,426
cyclopropyl,O=CCNC(=O)OCC1CC1,[NH]CC=O + O=[C]OCC1CC1,426
chloro,O=CCNC(=O)OCCl,[NH]CC=O + O=[C]OCCl,427
fluoro,O=CCNC(=O)OCF,[NH]CC=O + O=[C]OCF,427
phenyl,O=CCNC(=O)OCc1ccccc1,[NH]CC=O + O=[C]OCc1ccccc1,427
vinyl,C=CCOC(=O)NCC=O,C=CCO[C]=O + [NH]CC=O,427
H,COC(=O)NCC=O,CO[C]=O + [NH]CC=O,428
acetoxy,CC(=O)OCOC(=O)NCC=O,CC(=O)OCO[C]=O + [NH]CC=O,428
benzyl,O=CCNC(=O)OCCc1ccccc1,[NH]CC=O + O=[C]OCCc1ccccc1,428
acetamido,CC(=O)NCOC(=O)NCC=O,CC(=O)NCO[C]=O + [NH]CC=O,429
ethynyl,C#CCOC(=O)NCC=O,C#CCO[C]=O + [NH]CC=O,429
bromo,O=CCNC(=O)OCBr,[NH]CC=O + O=[C]OCBr,430
hydroxymethyl,O=CCNC(=O)OCCO,[NH]CC=O + O=[C]OCCO,432
methoxycarbonyl,COC(=O)COC(=O)NCC=O,COC(=O)CO[C]=O + [NH]CC=O,432
mercapto,O=CCNC(=O)OCS,[NH]CC=O + O=[C]OCS,433
carbamoyl,NC(=O)COC(=O)NCC=O,NC(=O)CO[C]=O + [NH]CC=O,433
acetyl,CC(=O)COC(=O)NCC=O,CC(=O)CO[C]=O + [NH]CC=O,435
hydroxy,O=CCNC(=O)OCO,[NH]CC=O + O=[C]OCO,435
trifluoromethyl,O=CCNC(=O)OCC(F)(F)F,[NH]CC=O + O=[C]OCC(F)(F)F,436
formyl,O=CCNC(=O)OCC=O,[NH]CC=O + O=[C]OCC=O,436
carboxy,O=CCNC(=O)OCC(=O)O,[NH]CC=O + O=[C]OCC(=O)O,436
methylsulfonyl,CS(=O)(=O)COC(=O)NCC=O,CS(=O)(=O)CO[C]=O + [NH]CC=O,438
cyano,N#CCOC(=O)NCC=O,N#CCO[C]=O + [NH]CC=O,438
nitro,O=CCNC(=O)OC[N+](=O)[O-],[NH]CC=O + O=[C]OC[N+](=O)[O-],447

Deprotonation enthalpy:

substituent,molecule,product,deprotonation enthalpy (kJ/mol)
2-hydroxyethyl,COC(=O)CC(CN)CCO,COC(=O)[CH-]C(CN)CCO,1496
dihydroxyboryl,COC(=O)CC(CN)B(O)O,COC(=O)[CH-]C(CN)B(O)O,1505
methylthio,COC(=O)CC(CN)SC,COC(=O)[CH-]C(CN)SC,1509
formyl,COC(=O)CC(C=O)CN,COC(=O)[CH-]C(C=O)CN,1513
hydroxy,COC(=O)CC(O)CN,COC(=O)[CH-]C(O)CN,1513
isopropenyl,C=C(C)C(CN)CC(=O)OC,C=C(C)C([CH-]C(=O)OC)CN,1518
H,COC(=O)CCCN,COC(=O)[CH-]CCN,1543

Hydrogenation of the C=O bond with [H][H]:

substituent,molecule,product,reaction enthalpy (kJ/mol)
H,COCC(C)C=O,COCC(C)CO,-79
ethynyl,C#CCC(C=O)COC,C#CCC(CO)COC,-79
methoxymethyl,COCCC(C=O)COC,COCCC(CO)COC,-78
4-fluorophenyl,COCC(C=O)Cc1ccc(F)cc1,COCC(CO)Cc1ccc(F)cc1,-78
phenyl,COCC(C=O)Cc1ccccc1,COCC(CO)Cc1ccccc1,-77
carboxy,COCC(C=O)CC(=O)O,COCC(CO)CC(=O)O,-72